Conformers, computed (isolated molecules, atoms numbered as in the SMILES, hydrogens last, machine-learned potential, ±0.4 kJ/mol)

CSCC(=O)CN[N+](=O)[O-]

| conformer | shape | energy above the lowest (kJ/mol) |
| --- | --- | --- |
| 1 | C1-S2-C3-C4 61°; S2-C3-C4-O5 -106°; C3-C4-C6-N7 -169°; C4-C6-N7-N8 63°; C6-N7-N8-O9 25° | 0.00 |
| 2 | C1-S2-C3-C4 -68°; S2-C3-C4-O5 102°; C3-C4-C6-N7 -167°; C4-C6-N7-N8 62°; C6-N7-N8-O9 25° | 2.38 |
| 3 | C1-S2-C3-C4 69°; S2-C3-C4-O5 -94°; C3-C4-C6-N7 -165°; C4-C6-N7-N8 -152°; C6-N7-N8-O9 159° | 2.95 |
| 4 | C1-S2-C3-C4 -69°; S2-C3-C4-O5 95°; C3-C4-C6-N7 -179°; C4-C6-N7-N8 -145°; C6-N7-N8-O9 158° | 4.32 |

CC(C)(C)/C=C/[C@@H](C#N)C=O

| conformer | shape | energy above the lowest (kJ/mol) |
| --- | --- | --- |
| 1 | C1-C2-C5-C6 122°; C5-C6-C7-C8 -8°; C6-C7-C10-O11 95° | 0.00 |
| 2 | C1-C2-C5-C6 -1°; C5-C6-C7-C8 2°; C6-C7-C10-O11 20° | 3.28 |
| 3 | C1-C2-C5-C6 -121°; C5-C6-C7-C8 117°; C6-C7-C10-O11 10° | 6.18 |
| 4 | C1-C2-C5-C6 -2°; C5-C6-C7-C8 129°; C6-C7-C10-O11 -117° | 6.44 |
| 5 | C1-C2-C5-C6 -122°; C5-C6-C7-C8 -100°; C6-C7-C10-O11 -118° | 10.92 |

CC(C)(C)/C=C\[C@@H](C#N)C=O

| conformer | shape | energy above the lowest (kJ/mol) |
| --- | --- | --- |
| 1 | C1-C2-C5-C6 109°; C5-C6-C7-C8 152°; C6-C7-C10-O11 105° | 0.00 |
| 2 | C1-C2-C5-C6 179°; C5-C6-C7-C8 133°; C6-C7-C10-O11 113° | 1.06 |
| 3 | C1-C2-C5-C6 178°; C5-C6-C7-C8 124°; C6-C7-C10-O11 17° | 4.10 |
| 4 | C1-C2-C5-C6 -124°; C5-C6-C7-C8 141°; C6-C7-C10-O11 -118° | 4.28 |
| 5 | C1-C2-C5-C6 94°; C5-C6-C7-C8 -56°; C6-C7-C10-O11 33° | 9.84 |

CC(=O)NC(=O)c1nc(C(C)=O)no1

| conformer | shape | energy above the lowest (kJ/mol) |
| --- | --- | --- |
| 1 | C1-C2-N4-C5 0°; C2-N4-C5-O6 0°; N4-C5-C7-N8 -1°; N8-C9-C10-C11 179° | 0.00 |
| 2 | C1-C2-N4-C5 1°; C2-N4-C5-O6 -1°; N4-C5-C7-N8 2°; N8-C9-C10-C11 3° | 6.27 |
| 3 | C1-C2-N4-C5 1°; C2-N4-C5-O6 0°; N4-C5-C7-N8 180°; N8-C9-C10-C11 180° | 13.96 |
| 4 | C1-C2-N4-C5 -1°; C2-N4-C5-O6 1°; N4-C5-C7-N8 -180°; N8-C9-C10-C11 0° | 15.09 |
| 5 | C1-C2-N4-C5 179°; C2-N4-C5-O6 1°; N4-C5-C7-N8 0°; N8-C9-C10-C11 180° | 17.06 |

COCc1ccc(N(C)C)o1

| conformer | shape | energy above the lowest (kJ/mol) |
| --- | --- | --- |
| 1 | C1-O2-C3-C4 65°; O2-C3-C4-C5 -116°; C6-C7-N8-C9 -8° | 0.00 |
| 2 | C1-O2-C3-C4 62°; O2-C3-C4-C5 84°; C6-C7-N8-C9 -6° | 2.07 |
| 3 | C1-O2-C3-C4 65°; O2-C3-C4-C5 89°; C6-C7-N8-C9 137° | 2.09 |
| 4 | C1-O2-C3-C4 175°; O2-C3-C4-C5 107°; C6-C7-N8-C9 141° | 3.69 |
| 5 | C1-O2-C3-C4 71°; O2-C3-C4-C5 35°; C6-C7-N8-C9 137° | 6.58 |

N#Cc1nc(CN)cs1

| conformer | shape | energy above the lowest (kJ/mol) |
| --- | --- | --- |
| 1 | N4-C5-C6-N7 58°; C5-C6-N7-H12 -57° | 0.00 |
| 2 | N4-C5-C6-N7 61°; C5-C6-N7-H12 -175° | 2.81 |
| 3 | N4-C5-C6-N7 73°; C5-C6-N7-H12 69° | 10.03 |